## Proton affinities (calculated, gas phase, 298.15 K, ±0.5 kcal/mol)

### CSC1CCC(S)C1

ion formed: atom | proton affinity (kcal/mol)
C[SH+]C1CCC(S)C1: S | 209.1
CSC1CCC([SH2+])C1: S | 194.2

### FC(F)n1cncn1

FC(F)n1c[nH+]cn1: N | 207.1
FC(F)n1cnc[nH+]1: N | 195.5

### CC1CCCCC1C=O

CC1CCCCC1C=[OH+]: O | 194.3

### OC1C=CCC1

[OH2+]C1C=CCC1: O | 194.3

### NCC(=O)NCS

[NH3+]CC(=O)NCS: N | 217.5
NCC(=[OH+])NCS: O | 216.4